# Computed proton affinities of COCC=CCC(N)=O (isolated molecules, 298.15 K, from a machine-learned potential, ±0.5 kcal/mol)

ion formed	atom	proton affinity (kcal/mol)
COCC=CCC(N)=[OH+]	O	218.1